Calculated conformers of CP(C)[C@]1(B(O)O)CCC[C@H]1CN[C@H]1CCCCN1 (isolated molecules, atoms numbered as in the SMILES, hydrogens last, ±0.004 eV):

conformer	shape	relative energy (eV)
1	C1-P2-C4-B5 82°; P2-C4-B5-O6 27°; C4-B5-O6-H26 -5°; C4-B5-O7-H27 -180°; C10-C11-C12-N13 -169°; N13 on C14 equatorial	0.000
2	C1-P2-C4-B5 34°; P2-C4-B5-O6 66°; C4-B5-O6-H26 -176°; C4-B5-O7-H27 -9°; C10-C11-C12-N13 162°; N13 on C14 axial	0.025
3	C1-P2-C4-B5 39°; P2-C4-B5-O6 -102°; C4-B5-O6-H26 178°; C4-B5-O7-H27 -180°; C10-C11-C12-N13 62°; N13 on C14 equatorial	0.288